Calculated positions (Å) and forces (eV/Å, ±0.009), distorted molecules. Atoms in the order of the SMILES, hydrogens last

## CC(=O)O[C@H]1C=C[C@H](B(O)O)C=C1

Energy above the relaxed shape: 2.693 eV

Positions:
C1 2.200 3.631 0.803
C2 1.345 2.458 1.183
O3 0.752 2.342 2.226
O4 1.340 1.527 0.212
C5 0.589 0.314 0.505
C6 -0.871 0.570 0.298
C7 -1.628 -0.169 -0.516
C8 -1.132 -1.372 -1.249
B9 -1.718 -2.720 -0.635
O10 -2.133 -2.818 0.658
O11 -1.762 -3.822 -1.430
C12 0.364 -1.479 -1.203
C13 0.811 -0.696 -0.408
H14 2.123 3.836 -0.261
H15 1.906 4.495 1.389
H16 3.238 3.388 1.027
H17 0.790 0.076 1.551
H18 -1.289 1.411 0.835
H19 -2.676 0.083 -0.630
H20 -1.453 -1.336 -2.295
H21 -2.055 -1.985 1.128
H22 -2.084 -4.592 -0.957
H23 0.818 -2.232 -1.834
H24 2.206 -0.867 -0.401

Forces:
C1 0.014 -0.023 -0.009
C2 -0.076 -0.073 0.109
O3 0.026 -0.023 -0.039
O4 0.142 -0.515 -0.407
C5 -3.010 2.480 1.860
C6 -0.723 1.111 0.821
C7 -0.027 -0.109 -0.090
C8 -1.207 -0.756 -0.772
B9 -0.090 0.143 -0.079
O10 0.020 -0.060 0.022
O11 0.028 -0.008 -0.006
C12 -6.186 -5.205 -5.601
C13 14.386 2.428 4.013
H14 -0.006 0.007 -0.005
H15 -0.008 -0.012 -0.002
H16 -0.004 -0.005 -0.009
H17 0.115 -0.231 -0.170
H18 -0.186 0.037 -0.038
H19 0.030 -0.009 0.008
H20 -0.127 0.023 0.005
H21 -0.009 0.023 0.016
H22 -0.001 -0.027 0.015
H23 0.325 0.292 0.284
H24 -3.425 0.517 0.074

## O=[N+]([O-])/C=C(\[SiH3])C1CC1

Energy above the relaxed shape: 3.891 eV

Positions:
O1 -1.505 0.231 2.579
N2 -2.062 -0.057 1.574
O3 -3.359 -0.168 1.392
C4 -1.235 -0.263 0.398
C5 0.013 -0.278 0.257
Si6 0.922 0.268 1.791
C7 0.675 -0.488 -0.788
C8 0.277 -0.438 -2.216
C9 0.862 0.818 -1.742
H10 -1.927 -0.619 -0.492
H11 2.411 0.219 1.245
H12 0.799 -0.625 2.951
H13 0.740 1.561 2.260
H14 1.584 -1.010 -0.774
H15 -0.871 -0.334 -2.289
H16 0.506 -0.989 -2.984
H17 0.415 1.681 -1.650
H18 1.989 0.946 -2.294

Forces:
O1 0.614 0.647 2.489
N2 -3.666 -0.479 -3.272
O3 4.028 0.270 0.835
C4 -8.443 -1.969 -3.324
C5 -1.704 2.231 10.489
Si6 2.964 -1.631 0.005
C7 6.936 -0.266 -11.145
C8 -7.293 3.330 3.399
C9 7.266 -5.009 -2.661
H10 1.174 0.949 2.025
H11 -1.265 -0.009 0.607
H12 0.146 -0.239 -0.128
H13 -0.486 1.851 0.326
H14 1.464 -0.303 0.858
H15 1.548 -0.117 -0.023
H16 2.444 -3.009 -3.572
H17 -2.771 3.934 0.937
H18 -2.953 -0.180 2.158

## CC(C)[C@@H](CB(O)O)C(=O)O

Energy above the relaxed shape: 0.328 eV

Positions:
C1 -0.412 1.719 -1.085
C2 -0.583 0.243 -0.807
C3 -0.818 -0.490 -2.174
C4 0.683 -0.301 -0.107
C5 0.976 0.379 1.204
B6 -0.192 0.620 2.235
O7 -1.159 -0.246 2.498
O8 -0.282 1.825 2.935
C9 0.505 -1.821 0.109
O10 -0.352 -2.307 0.833
O11 1.388 -2.589 -0.550
H12 0.485 1.912 -1.677
H13 -1.269 2.069 -1.676
H14 -0.390 2.284 -0.167
H15 -1.471 0.053 -0.224
H16 -1.640 -0.107 -2.669
H17 -0.962 -1.550 -2.071
H18 0.080 -0.372 -2.816
H19 1.490 -0.224 -0.775
H20 1.438 1.310 0.924
H21 1.773 -0.195 1.751
H22 -1.116 -1.087 1.949
H23 0.463 2.405 2.770
H24 1.177 -3.479 -0.303

Forces:
C1 -0.605 0.140 -0.406
C2 0.439 -0.866 -1.618
C3 2.635 -0.063 1.229
C4 -1.872 -1.995 0.226
C5 1.119 -0.421 0.774
B6 0.094 1.437 0.272
O7 -0.793 -1.998 -0.637
O8 0.284 -0.673 -0.322
C9 -0.525 0.644 0.513
O10 0.571 0.115 -0.532
O11 -0.083 1.145 -0.037
H12 0.017 -0.029 0.147
H13 0.218 0.035 0.191
H14 0.113 0.348 0.220
H15 -0.134 0.087 0.544
H16 -1.670 0.912 -0.975
H17 -0.129 -0.548 0.277
H18 -0.492 0.079 0.269
H19 1.150 0.360 -0.886
H20 0.260 0.557 0.178
H21 -0.497 0.443 -0.426
H22 0.151 1.360 0.866
H23 -0.108 -0.066 -0.035
H24 -0.142 -1.001 0.171

## N#Cc1ccc([C@@H]2O[C@@H]2c2ccc(F)cc2)cc1

Energy above the relaxed shape: 9.223 eV

Positions:
N1 -1.917 2.699 4.174
C2 -2.073 2.157 3.286
C3 -1.667 1.780 1.803
C4 -1.079 2.823 0.894
C5 -0.979 2.205 -0.515
C6 -1.312 0.907 -0.597
C7 -0.964 0.562 -2.039
O8 -1.299 -0.882 -2.518
C9 -0.009 -0.535 -2.229
C10 1.005 -1.177 -1.303
C11 2.258 -0.332 -1.016
C12 3.041 -1.235 -0.141
C13 2.685 -2.188 0.592
F14 3.370 -2.652 1.560
C15 1.226 -2.778 0.471
C16 0.522 -2.266 -0.782
C17 -1.873 0.045 0.384
C18 -2.039 0.537 1.654
H19 -0.829 3.740 1.247
H20 -0.383 2.938 -1.031
H21 -1.208 1.147 -2.753
H22 0.604 -0.256 -3.297
H23 2.690 0.388 -1.520
H24 3.889 -0.654 0.190
H25 0.987 -3.689 0.864
H26 -0.452 -2.657 -0.757
H27 -2.031 -0.895 -0.021
H28 -2.249 -0.214 2.311

Forces:
N1 1.678 8.607 15.494
C2 0.278 -7.427 -17.562
C3 0.017 6.892 4.307
C4 -3.003 -8.321 -1.841
C5 0.901 4.999 7.343
C6 -0.582 -1.294 -3.230
C7 0.282 -7.063 5.977
O8 -0.517 0.508 1.406
C9 4.091 2.275 -5.259
C10 0.306 7.485 -3.168
C11 -4.308 -11.045 3.547
C12 2.417 9.814 -4.092
C13 -9.228 -6.520 1.867
F14 2.165 -0.969 2.131
C15 4.183 4.106 -5.067
C16 2.405 -4.239 7.961
C17 1.563 2.339 -2.409
C18 0.484 -3.303 -4.654
H19 0.649 2.548 0.697
H20 -0.189 -0.763 -1.666
H21 -1.165 4.248 -4.493
H22 -1.311 -0.969 2.427
H23 1.526 3.644 -2.494
H24 0.994 -0.644 0.020
H25 -0.709 -2.012 1.497
H26 -1.240 -0.073 -1.335
H27 -0.623 -1.950 0.029
H28 -1.064 -0.871 2.571

## CC(C)(C)c1ccc(F)cc1

Energy above the relaxed shape: 0.310 eV

Positions:
C1 -0.816 -2.059 0.213
C2 -0.938 -0.538 0.383
C3 -1.161 -0.228 1.843
C4 -2.125 -0.107 -0.448
C5 0.338 0.136 -0.121
C6 1.439 -0.526 -0.664
C7 2.556 0.101 -1.134
C8 2.533 1.503 -1.053
F9 3.628 2.192 -1.479
C10 1.503 2.223 -0.529
C11 0.421 1.544 -0.055
H12 -0.705 -2.379 -0.806
H13 0.015 -2.472 0.786
H14 -1.726 -2.520 0.610
H15 -1.291 0.875 2.002
H16 -0.261 -0.545 2.461
H17 -2.018 -0.732 2.211
H18 -2.274 1.009 -0.322
H19 -1.992 -0.318 -1.521
H20 -3.082 -0.606 -0.090
H21 1.452 -1.601 -0.706
H22 3.418 -0.384 -1.546
H23 1.542 3.301 -0.510
H24 -0.447 2.133 0.300

Forces:
C1 -0.266 -0.147 1.013
C2 0.866 -1.185 -0.776
C3 1.791 1.260 0.860
C4 -1.502 1.246 0.145
C5 -0.152 1.189 0.144
C6 -0.735 -1.333 0.388
C7 0.186 2.424 -0.007
C8 1.752 -0.702 -0.553
F9 -0.371 -0.307 0.024
C10 0.150 0.797 -0.055
C11 -1.812 -0.607 0.293
H12 0.032 0.041 -0.577
H13 0.051 0.070 0.028
H14 0.063 -0.002 -0.095
H15 0.052 -0.951 -0.077
H16 -1.063 0.340 -0.714
H17 -0.880 -0.469 0.380
H18 0.001 -1.192 -0.303
H19 -0.016 0.044 0.454
H20 1.157 0.512 -0.418
H21 -0.207 -0.234 0.001
H22 0.123 -0.284 -0.067
H23 0.113 -0.004 -0.003
H24 0.666 -0.507 -0.086

## O=[N+]([O-])C/C(=N/O)c1ccc(F)cc1

Energy above the relaxed shape: 0.291 eV

Positions:
O1 -1.518 -3.147 0.463
N2 -1.770 -1.956 0.551
O3 -2.525 -1.331 -0.173
C4 -1.113 -1.201 1.670
C5 -0.694 0.166 1.226
N6 -1.163 1.092 1.980
O7 -0.719 2.362 1.632
C8 0.194 0.295 0.054
C9 0.051 1.339 -0.865
C10 0.861 1.405 -1.989
C11 1.818 0.424 -2.180
F12 2.539 0.483 -3.178
C13 1.989 -0.623 -1.295
C14 1.161 -0.687 -0.182
H15 -0.288 -1.824 1.999
H16 -1.855 -1.119 2.460
H17 -1.116 2.907 2.315
H18 -0.700 2.094 -0.706
H19 0.756 2.198 -2.713
H20 2.745 -1.371 -1.483
H21 1.283 -1.512 0.505

Forces:
O1 0.005 -0.023 -0.008
N2 -0.022 0.045 -0.005
O3 0.009 -0.020 0.014
C4 -0.002 0.001 0.014
C5 0.050 0.000 -0.052
N6 -0.039 -0.010 0.042
O7 0.021 0.024 -0.007
C8 -0.020 -0.052 0.071
C9 0.012 0.065 -0.069
C10 -0.339 0.015 0.415
C11 -2.938 -0.248 4.079
F12 3.554 0.303 -4.910
C13 -0.295 -0.081 0.458
C14 0.030 -0.022 -0.029
H15 0.001 0.000 -0.001
H16 0.001 -0.001 -0.007
H17 -0.008 0.000 -0.002
H18 -0.024 -0.002 0.016
H19 0.010 0.002 -0.017
H20 0.005 0.007 -0.020
H21 -0.010 -0.002 0.016

## OCC/C(=C/CCl)C1CC1

Energy above the relaxed shape: 0.534 eV

Positions:
O1 2.560 0.628 1.425
C2 2.152 -0.683 1.083
C3 1.530 -0.750 -0.310
C4 0.263 0.058 -0.359
C5 0.253 1.256 -0.960
C6 -0.882 2.215 -0.943
Cl7 -0.499 3.582 0.172
C8 -0.899 -0.477 0.415
C9 -1.401 -1.870 0.148
C10 -2.247 -0.685 -0.219
H11 1.825 1.225 1.255
H12 1.450 -1.079 1.822
H13 3.052 -1.295 1.117
H14 2.250 -0.369 -1.034
H15 1.324 -1.796 -0.546
H16 1.151 1.594 -1.465
H17 -1.798 1.773 -0.574
H18 -1.051 2.673 -1.914
H19 -0.926 -0.117 1.665
H20 -1.701 -2.474 0.990
H21 -0.944 -2.415 -0.665
H22 -3.124 -0.478 0.374
H23 -2.340 -0.457 -1.270

Forces:
O1 -0.006 0.017 -0.015
C2 0.045 -0.028 0.011
C3 -0.008 0.005 0.011
C4 -0.016 -0.008 0.230
C5 -0.019 0.036 -0.036
C6 -0.011 0.036 0.003
Cl7 0.007 -0.014 -0.002
C8 -0.084 0.972 3.377
C9 0.011 0.034 0.175
C10 -0.011 0.065 0.106
H11 -0.004 -0.007 0.007
H12 -0.008 -0.001 0.005
H13 -0.017 0.011 -0.008
H14 -0.013 -0.003 0.002
H15 -0.001 -0.004 0.000
H16 -0.008 -0.017 0.000
H17 -0.004 -0.006 0.009
H18 0.005 -0.011 0.009
H19 0.105 -1.089 -3.841
H20 -0.009 -0.004 -0.023
H21 0.040 0.003 -0.010
H22 -0.014 -0.013 -0.008
H23 0.017 0.025 -0.001

## C#Cc1ccc(-c2ccc(C#N)cc2)o1

Energy above the relaxed shape: 0.463 eV

Positions:
C1 -2.221 3.331 3.424
C2 -1.444 2.910 2.595
C3 -0.560 2.475 1.612
C4 0.572 2.956 1.120
C5 1.117 1.989 0.230
C6 0.276 0.969 0.248
C7 0.264 -0.375 -0.400
C8 -0.743 -1.314 -0.134
C9 -0.775 -2.566 -0.731
C10 0.237 -2.871 -1.652
C11 0.229 -4.145 -2.299
N12 0.257 -5.192 -2.854
C13 1.279 -1.936 -1.996
C14 1.264 -0.678 -1.354
O15 -0.721 1.154 1.168
H16 -2.936 3.668 4.159
H17 0.951 3.934 1.312
H18 1.931 2.105 -0.428
H19 -1.497 -1.064 0.583
H20 -1.501 -3.270 -0.509
H21 2.018 -2.202 -2.682
H22 2.028 0.000 -1.579

Forces:
C1 -0.187 -0.044 0.129
C2 -0.905 0.619 0.732
C3 -0.561 -2.289 0.595
C4 1.243 1.208 -0.801
C5 0.275 1.374 -0.083
C6 -1.442 -3.395 0.427
C7 0.397 0.577 -0.593
C8 0.134 0.239 0.263
C9 2.150 1.591 -0.814
C10 0.807 0.679 -0.432
C11 0.211 -2.577 -1.406
N12 -0.114 2.410 1.304
C13 -2.526 0.548 2.268
C14 -1.184 -2.050 0.131
O15 -0.078 1.173 -0.473
H16 0.474 -0.172 -0.428
H17 0.178 0.308 0.091
H18 0.797 0.116 -0.352
H19 -0.253 0.139 0.219
H20 -1.277 -1.109 0.389
H21 0.960 -0.332 -0.940
H22 0.903 0.987 -0.228